Reaction thermochemistry, calculated (isolated molecules, 298.15 K, from a machine-learned potential, ±0.03 eV)

reaction                                                                            type                                reaction enthalpy (eV)  ΔG (eV)  log10 K
CS(=O)(=O)c1nnno1 + ClCl (chlorine) → O=S(=O)(CCl)c1nnno1 + Cl (hydrogen chloride)  chlorination of a saturated carbon  -0.881                  -0.854   14.4